## Molecules in contact (computed, isolated molecules, best geometry found, against the relaxed molecules far apart, ±0.1 kcal/mol)

pair: binding energy (kcal/mol); closest contact
water, O with sulfur dioxide, O=S=O: 4.4; O···S 2.81 Å

6
O and O=S=O, binding energy 4.4 kcal/mol
O 0.1129 -0.8819 1.0502
H -0.8138 -0.9999 1.2670
H 0.4441 -0.2688 1.7090
O -1.0557 0.3162 -1.6767
S 0.3615 0.3377 -1.4744
O 0.9510 1.4966 -0.8750